Conformers (computed, isolated molecules, atoms numbered as in the SMILES, hydrogens last, from a machine-learned potential, ±0.4 kJ/mol)

**NC(=O)Nc1cc(Br)ccc1OC/C(O)=C\c1nnc(F)s1**

| conformer | shape | relative energy (kJ/mol) |
| --- | --- | --- |
| 1 | H23-N1-C2-O3 -151°; N1-C2-N4-C5 177°; C2-N4-C5-C6 -125°; C10-C11-O12-C13 17°; C11-O12-C13-C14 66°; hydrogen bond O15-H···O3 1.77 Å | 0.00 |
| 2 | H23-N1-C2-O3 -12°; N1-C2-N4-C5 178°; C2-N4-C5-C6 10°; C10-C11-O12-C13 89°; C11-O12-C13-C14 -170°; hydrogen bond N1-H···N19 2.11 Å | 4.96 |
| 3 | H23-N1-C2-O3 -12°; N1-C2-N4-C5 177°; C2-N4-C5-C6 -125°; C10-C11-O12-C13 21°; C11-O12-C13-C14 156°; hydrogen bond O15-H···O3 1.80 Å | 5.61 |
| 4 | H23-N1-C2-O3 151°; N1-C2-N4-C5 -178°; C2-N4-C5-C6 -13°; C10-C11-O12-C13 -15°; C11-O12-C13-C14 83° | 12.42 |
| 5 | H23-N1-C2-O3 -9°; N1-C2-N4-C5 -160°; C2-N4-C5-C6 -43°; C10-C11-O12-C13 78°; C11-O12-C13-C14 78° | 16.00 |

**NC(=O)Nc1cc(F)c2c(c1C=O)CCC2**

| conformer | shape | relative energy (kJ/mol) |
| --- | --- | --- |
| 1 | H17-N1-C2-O3 -15°; N1-C2-N4-C5 178°; C2-N4-C5-C6 2°; C10-C11-C12-O13 -180°; hydrogen bond N4-H···O13 1.81 Å | 0.00 |
| 2 | H17-N1-C2-O3 -13°; N1-C2-N4-C5 10°; C2-N4-C5-C6 23°; C10-C11-C12-O13 173°; hydrogen bond N4-H···O13 1.89 Å | 19.92 |

**NC(=O)Nc1ccc(C=O)cc1**

| conformer | shape | relative energy (kJ/mol) |
| --- | --- | --- |
| 1 | H13-N1-C2-O3 149°; N1-C2-N4-C5 180°; C2-N4-C5-C6 172°; C7-C8-C9-O10 0° | 0.00 |
| 2 | H13-N1-C2-O3 -14°; N1-C2-N4-C5 3°; C2-N4-C5-C6 36°; C7-C8-C9-O10 -179° | 4.56 |